Electron affinities of radicals, calculated (gas phase, 298.15 K, from a machine-learned potential, ±2 kJ/mol)

radical: anion, electron affinity (kJ/mol)
CP(C)C1CC([CH]S(N)(=O)=O)C1Cl: CP(C)C1CC([CH-]S(N)(=O)=O)C1Cl, 222
CP(C)C1CC(CS([NH])(=O)=O)C1Cl: CP(C)C1CC(CS([NH-])(=O)=O)C1Cl, 345
CN(C)C1=N[N]C(C2CC2)=C1: CN(C)c1cc(C2CC2)[n-]n1, 196
[CH2]C(=O)NC1COC(O[N+](=O)[O-])C1: [CH2-]C(=O)NC1COC(O[N+](=O)[O-])C1, 189
CC(=O)[N]C1COC(O[N+](=O)[O-])C1: CC(=O)[N-]C1COC(O[N+](=O)[O-])C1, 315
[C]#CCCC(=N)C1CCC1: [C-]#CCCC(=N)C1CCC1, 303
COc1coc(Cl)c1[N]C(=O)c1cc(C(C)C)cnn1: COc1coc(Cl)c1[N-]C(=O)c1cc(C(C)C)cnn1, 278
[NH]c1cccc(C=O)n1: [NH-]c1cccc(C=O)n1, 234